Calculated electron affinities of radicals (isolated molecules, 298.15 K, from a machine-learned potential, ±2 kJ/mol)

radical	anion	electron affinity (kJ/mol)
CON1CC[C](C(N)=O)CC1	CON1CC[C-](C(N)=O)CC1	147
CON1CCC(C([NH])=O)CC1	CON1CCC(C([NH-])=O)CC1	288
[CH2]S(=O)(=O)C(=O)CCC(=O)C(=O)O	[CH2-]S(=O)(=O)C(=O)CCC(=O)C(=O)O	291
CS(=O)(=O)C(=O)[CH]CC(=O)C(=O)O	CS(=O)(=O)C(=O)[CH-]CC(=O)C(=O)O	315
CS(=O)(=O)C(=O)C[CH]C(=O)C(=O)O	CS(=O)(=O)C(=O)C[CH-]C(=O)C(=O)O	342
C=Cc1csc(C([O])=O)n1	C=Cc1csc(C(=O)[O-])n1	386